# Bonds broken and formed, calculated (gas phase, 298.15 K, bond dissociation enthalpies in kJ/mol, ±1.9 kJ/mol)

COC(=O)C(C)C + F -> COC(=O)C(C)F + C
Broken: C-C in COC(=O)C(C)C 345, F-H in F 570
Formed: C-F in COC(=O)C(C)F 434, C-H in C 438
ΔH = 915 - 872 = 43 kJ/mol